Tautomeric equilibria, calculated (gas phase, 298.15 K, ±1.5 kJ/mol):

tautomer A: tautomer B, ΔH (A to B) (kJ/mol), ΔG (A to B) (kJ/mol), B at equilibrium (%)
C=CCC=CCC(C)=O: C=CCCC=CC(C)=O, -8.3, -7.8, 96
C=CCC=CCC(C)=O: C=CCC=CC=C(C)O, 23.5, 25.0, <1
C=CCC=CCC(C)=O: C=CCC=CCC(=C)O, 47.1, 50.0, <1
C=CCC=CCC(C)=O: C=CCCC=CC(=C)O, 36.2, 39.6, <1
CC(=O)C=C(O)N(C)C: CC(O)=CC(=O)N(C)C, -15.6, -14.4, >99
CC(=O)C=C(O)N(C)C: CC(=O)CC(=O)N(C)C, -7.5, -9.3, 98
CC(=O)C=C(O)N(C)C: C=C(O)C=C(O)N(C)C, 107.8, 111.9, <1
CC(=O)C=C(O)N(C)C: C=C(O)CC(=O)N(C)C, 35.1, 36.1, <1
CCOC(=O)CC(C)C: CCOC(O)=CC(C)C, 107.6, 106.5, <1
CC(=O)CC1CO1 ((2-oxopropyl)oxirane): C=C(O)CC1CO1, 39.4, 44.2, <1
CC(=O)CC1CO1 ((2-oxopropyl)oxirane): CC(O)=CC1CO1, 23.5, 26.2, <1
Cn1c(N)nnc1O: Cn1c(N)n[nH]c1=O, -61.7, -61.8, >99
Cn1c(N)nnc1O: Cn1c(=N)[nH][nH]c1=O, -23.5, -21.3, >99
Cn1c(N)nnc1O: Cn1c(O)n[nH]c1=N, 19.4, 19.3, <1
C=CCC(S)=NO: C=CCC(=S)NO, 0.5, 2.2, 29
C=CCC(S)=NO: C=CCC(S)N=O, 86.1, 83.6, <1
C=CCC(S)=NO: C=CC=C(S)NO, 49.9, 50.3, <1
C=COC(=O)CO: C=COC(O)C=O, 71.1, 70.5, <1
C=COC(=O)CO: C=COC(O)=CO, 109.1, 111.8, <1
O=CCC=CC(=O)CF: O=CC=CCC(=O)CF, -8.9, -10.5, 99
O=CCC=CC(=O)CF: O=CC=CC=C(O)CF, 4.1, 5.9, 9
O=CCC=CC(=O)CF: O=CC=CCC(O)=CF, 28.8, 29.8, <1
O=CCC=CC(=O)CF: OC=CC=CC(O)=CF, 41.1, 43.8, <1
Fc1cnsc1S: Fc1c[nH]sc1=S, 46.1, 48.9, <1
Fc1cnsc1S: FC1C=NSC1=S, 61.4, 62.6, <1
O=[N+]([O-])C1C=CC=C1: [O-][N+](O)=C1C=CC=C1, 3.1, 4.4, 15
CC(O)=CC(C)(C)C: CC(=O)CC(C)(C)C, -51.3, -52.8, >99
CC(O)=CC(C)(C)C: C=C(O)CC(C)(C)C, -3.0, -1.3, 63